## Enthalpies of isomers, calculated (isolated molecules, 298.15 K)

### C12H17N3O5S (±0.3 kcal/mol)

isomer	ΔH relative to the lowest isomer listed (kcal/mol)
COC[C@@H]1CCc2c([C@@](CO)(NO)C(=O)O)cnnc2S1	0.0
COC[C@@H]1CCc2c([C@](CO)(NO)C(=O)O)cnnc2S1	0.1

### C19H27N3O2 (±0.3 kcal/mol)

isomer	ΔH relative to the lowest isomer listed (kcal/mol)
c1cc2c(cc1/N=N/[C@@H]1CC[C@H]3CCNCCC[C@@H]3C1)COCO2	0.0
c1cc2c(cc1/N=N/[C@@H]1CC[C@H]3CCNCCC[C@H]3C1)COCO2	2.1
c1cc2c(cc1/N=N/[C@@H]1CC[C@@H]3CCNCCC[C@@H]3C1)COCO2	4.6

### C5H7NO2S (±0.19 kcal/mol)

isomer	ΔH relative to the lowest isomer listed (kcal/mol)
NC(=O)/C=C/C(=O)CS	0.0
NC(=O)/C=C\C(=O)CS	2.0

### C10H10N2 (±0.5 kcal/mol)

isomer	ΔH relative to the lowest isomer listed (kcal/mol)
c1nc2ccc(C3CC3)cc2[nH]1	0.0
N#CCc1cccc(/C=C\N)c1	0.2

### C10H12OS (±0.2 kcal/mol)

isomer	ΔH relative to the lowest isomer listed (kcal/mol)
CC[C@@H](C=O)/C=C/c1cccs1	0.0
CC[C@@H](C=O)/C=C\c1cccs1	1.6

### C7H11BN2O4S2 (±0.3 kcal/mol)

isomer	ΔH relative to the lowest isomer listed (kcal/mol)
OCOB(O)[C@@H]1CS[C@@H](Nc2ccno2)S1	0.0
OCOB(O)[C@@H]1CS[C@H](Nc2ccno2)S1	0.2

### C13H17N9O (±0.3 kcal/mol)

isomer	ΔH relative to the lowest isomer listed (kcal/mol)
O=C(Nc1ncccc1/C=N/[C@@H]1CNCCCN1)c1nn[nH]n1	0.0
O=C(Nc1ncccc1/C=N\[C@@H]1CNCCCN1)c1nn[nH]n1	3.2

### C10H17N (±0.2 kcal/mol)

isomer	ΔH relative to the lowest isomer listed (kcal/mol)
C=CC/C=C/N(C)CC(=C)C	0.0
C=CC/C=C\N(C)CC(=C)C	3.0